Reaction enthalpies from bond strengths (calculated, gas phase, 298.15 K, bond dissociation enthalpies in kJ/mol, ±2 kJ/mol):

Fc1ccc(-c2cccc3ccccc23)cc1 + [H][H] -> F + c1ccc(-c2cccc3ccccc23)cc1; broken F-C in Fc1ccc(-c2cccc3ccccc23)cc1 527, H-H in [H][H] 435; formed F-H in F 570, C-H in c1ccc(-c2cccc3ccccc23)cc1 472; ΔH 962 - 1042 = -80 kJ/mol

O=C(O)C1CSC(F)S1 + CCl -> CF + O=C(O)C1CSC(Cl)S1; broken F-C in O=C(O)C1CSC(F)S1 424, C-Cl in CCl 350; formed F-C in CF 461, C-Cl in O=C(O)C1CSC(Cl)S1 292; ΔH 774 - 753 = 21 kJ/mol

NC(=O)CC[SiH3] + N -> NCC(N)=O + C[SiH3]; broken C-C in NC(=O)CC[SiH3] 350, N-H in N 449; formed C-N in NCC(N)=O 352, C-H in C[SiH3] 425; ΔH 799 - 777 = 22 kJ/mol